Calculated deprotonation enthalpies (isolated molecules, 298.15 K, ±1.9 kJ/mol):

C#CCC1COCO1

ion formed: atom, deprotonation enthalpy (kJ/mol)
[C-]#CCC1COCO1: C, 1566.7

C=NC(=O)CN

C=NC(=O)[CH-]N: C, 1492.0
C=NC(=O)C[NH-]: N, 1597.5

CC#CCC(=O)C(O)O

CC#C[CH-]C(=O)C(O)O: C, 1424.4
CC#CCC(=O)C([O-])O: O, 1466.2
CC#CCC(=O)[C-](O)O: C, 1523.8

CCCN(C)C(C)=O

[CH2-]C(=O)N(C)CCC: C, 1573.6